# Electron affinities of radicals (calculated, isolated molecules, 298.15 K, ±0.6 kcal/mol)

| radical | anion | electron affinity (kcal/mol) |
| --- | --- | --- |
| C=C(c1cc2c(cc1Cl)CCCC2)S([NH])(=O)=O | C=C(c1cc2c(cc1Cl)CCCC2)S([NH-])(=O)=O | 79.6 |
| NCOC1=N[N]N=N1 | NCOc1nn[n-]n1 | 85.2 |
| CC1COC(C[NH])C1 | CC1COC(C[NH-])C1 | 20.5 |
| [C]#CC(CO)NC(=O)c1ccccc1 | [C-]#CC(CO)NC(=O)c1ccccc1 | 85.6 |
| C#CC(C[O])NC(=O)c1ccccc1 | C#CC(C[O-])NC(=O)c1ccccc1 | 66.8 |
| C#CC(CO)[N]C(=O)c1ccccc1 | C#CC(CO)[N-]C(=O)c1ccccc1 | 81.6 |